Computed effects of one substituent (isolated molecules, 298.15 K, ±3 kJ/mol):

**Bond dissociation enthalpy**

substituent	molecule	product	bond dissociation enthalpy (kJ/mol)
methylsulfonyl	CCCC(O)CS(C)(=O)=O	[CH2]CC + CS(=O)(=O)C[CH]O	349.0
acetamido	CCCC(O)CNC(C)=O	[CH2]CC + CC(=O)NC[CH]O	350.7
methylthio	CCCC(O)CSC	[CH2]CC + CSC[CH]O	357.1
amino	CCCC(O)CN	[CH2]CC + NC[CH]O	358.2
chloro	CCCC(O)CCl	[CH2]CC + O[CH]CCl	360.0
azidocarbonyl	CCCC(O)CC(=O)N=[N+]=[N-]	[CH2]CC + [N-]=[N+]=NC(=O)C[CH]O	360.6
ethyl	CCCC(O)CCC	[CH2]CC + CCC[CH]O	361.0
cyclopropyl	CCCC(O)CC1CC1	[CH2]CC + O[CH]CC1CC1	361.3
diazomethyl	CCCC(O)CC=[N+]=[N-]	[CH2]CC + [N-]=[N+]=CC[CH]O	362.7
methoxy	CCCC(O)COC	[CH2]CC + COC[CH]O	363.0
phenyl	CCCC(O)Cc1ccccc1	[CH2]CC + O[CH]Cc1ccccc1	363.1
fluoro	CCCC(O)CF	[CH2]CC + O[CH]CF	363.7

substituent	molecule	product	bond dissociation enthalpy (kJ/mol)
hydroxy	NC(CCO)C(=O)NCO	[NH2] + O=C([CH]CCO)NCO	342.4
H	CNC(=O)C(N)CCO	CNC(=O)[CH]CCO + [NH2]	345.6
mercapto	NC(CCO)C(=O)NCS	[NH2] + O=C([CH]CCO)NCS	348.1
phenyl	NC(CCO)C(=O)NCc1ccccc1	[NH2] + O=C([CH]CCO)NCc1ccccc1	350.1
phenoxy	NC(CCO)C(=O)NCOc1ccccc1	[NH2] + O=C([CH]CCO)NCOc1ccccc1	357.1
dihydroxyboryl	NC(CCO)C(=O)NCB(O)O	[NH2] + O=C([CH]CCO)NCB(O)O	361.8

**Proton affinity**

substituent	molecule	product	proton affinity (kJ/mol)
bromo	NC(=O)c1cccc(NC(=O)CBr)c1	NC(=O)c1cccc(NC(=[OH+])CBr)c1	868.5
mercapto	NC(=O)c1cccc(NC(=O)CS)c1	NC(=O)c1cccc(NC(=[OH+])CS)c1	878.9
carboxy	NC(=O)c1cccc(NC(=O)CC(=O)O)c1	NC(=O)c1cccc(NC(=[OH+])CC(=O)O)c1	891.0
H	CC(=O)Nc1cccc(C(N)=O)c1	CC(=[OH+])Nc1cccc(C(N)=O)c1	892.9
formyl	NC(=O)c1cccc(NC(=O)CC=O)c1	NC(=O)c1cccc(NC(=[OH+])CC=O)c1	894.0
isopropyl	CC(C)CC(=O)Nc1cccc(C(N)=O)c1	CC(C)CC(=[OH+])Nc1cccc(C(N)=O)c1	894.9
acetoxy	CC(=O)OCC(=O)Nc1cccc(C(N)=O)c1	CC(=O)OCC(=[OH+])Nc1cccc(C(N)=O)c1	898.7
cyclopropyl	NC(=O)c1cccc(NC(=O)CC2CC2)c1	NC(=O)c1cccc(NC(=[OH+])CC2CC2)c1	902.0
methoxycarbonyl	COC(=O)CC(=O)Nc1cccc(C(N)=O)c1	COC(=O)CC(=[OH+])Nc1cccc(C(N)=O)c1	911.9
hydroxymethyl	NC(=O)c1cccc(NC(=O)CCO)c1	NC(=O)c1cccc(NC(=[OH+])CCO)c1	913.0
carbamoyl	NC(=O)CC(=O)Nc1cccc(C(N)=O)c1	NC(=O)CC(=[OH+])Nc1cccc(C(N)=O)c1	917.3
acetamido	CC(=O)NCC(=O)Nc1cccc(C(N)=O)c1	CC(=O)NCC(=[OH+])Nc1cccc(C(N)=O)c1	917.8